Conformers (calculated, isolated molecules, atoms numbered as in the SMILES, hydrogens last, machine-learned potential, ±0.4 kJ/mol):

O=C(Nc1nc(Cl)cs1)[C@H]1CCN[C@@H]2OCC[C@H]21

conformer,shape,relative energy (kJ/mol)
1,O1-C2-N3-C4 -5°; C2-N3-C4-N5 -176°; O1-C2-C10-C11 -36°; C2 on C10 axial; O15 on C14 equatorial; C17 on C18 equatorial,0.0
2,O1-C2-N3-C4 3°; C2-N3-C4-N5 177°; O1-C2-C10-C11 -95°; C2 on C10 axial; O15 on C14 equatorial; C17 on C18 equatorial,2.1
3,O1-C2-N3-C4 -3°; C2-N3-C4-N5 -179°; O1-C2-C10-C11 -46°,10.4
4,O1-C2-N3-C4 3°; C2-N3-C4-N5 176°; O1-C2-C10-C11 140°; hydrogen bond N3-H···N13 2.13 Å,12.7

O=C(Nc1nc(Cl)cs1)[C@H]1CCN[C@@H]2OCC[C@@H]21

conformer,shape,relative energy (kJ/mol)
1,O1-C2-N3-C4 2°; C2-N3-C4-N5 179°; O1-C2-C10-C11 -83°; C2 on C10 equatorial; O15 on C14 axial; C17 on C18 equatorial,0.0
2,O1-C2-N3-C4 1°; C2-N3-C4-N5 179°; O1-C2-C10-C11 -77°; C2 on C10 equatorial; O15 on C14 axial; C17 on C18 equatorial,0.1
3,O1-C2-N3-C4 2°; C2-N3-C4-N5 179°; O1-C2-C10-C11 -98°; C2 on C10 axial; O15 on C14 equatorial; C17 on C18 axial,9.2
4,O1-C2-N3-C4 -2°; C2-N3-C4-N5 -179°; O1-C2-C10-C11 -19°; C2 on C10 axial; O15 on C14 equatorial; C17 on C18 axial,12.6

O=C(Nc1nc(Cl)nnc1Cl)N(/C=N\O)c1ncc(F)[nH]1

conformer,shape,relative energy (kJ/mol)
1,O1-C2-N3-C4 19°; C2-N3-C4-N5 26°; O1-C2-N12-C13 -166°; C2-N12-C13-N14 -64°; C13-N14-O15-H24 -176°; hydrogen bond N3-H···O15 1.84 Å; hydrogen bond N21-H···O1 1.99 Å,0.0
2,O1-C2-N3-C4 -10°; C2-N3-C4-N5 -14°; O1-C2-N12-C13 3°; C2-N12-C13-N14 -151°; C13-N14-O15-H24 173°; hydrogen bond N3-H···N17 1.86 Å,1.0
3,O1-C2-N3-C4 -5°; C2-N3-C4-N5 129°; O1-C2-N12-C13 168°; C2-N12-C13-N14 63°; C13-N14-O15-H24 175°; hydrogen bond N3-H···O15 1.84 Å; hydrogen bond N21-H···O1 2.00 Å,1.7
4,O1-C2-N3-C4 -136°; C2-N3-C4-N5 -4°; O1-C2-N12-C13 -162°; C2-N12-C13-N14 53°; C13-N14-O15-H24 175°; hydrogen bond N21-H···O1 2.02 Å,4.6

O=C(Nc1nc(Oc2nnc[nH]2)c2conc2n1)[C@H]1COCS1

conformer,shape,relative energy (kJ/mol)
1,O1-C2-N3-C4 -2°; C2-N3-C4-N5 0°; N5-C6-O7-C8 0°; C6-O7-C8-N9 180°; O1-C2-C19-C20 70°; hydrogen bond N12-H···O1 1.95 Å; hydrogen bond N12-H···N5 2.08 Å,0.0
2,O1-C2-N3-C4 4°; C2-N3-C4-N5 -5°; N5-C6-O7-C8 0°; C6-O7-C8-N9 -179°; O1-C2-C19-C20 135°; hydrogen bond N3-H···O21 2.10 Å; hydrogen bond N12-H···O1 1.96 Å; hydrogen bond N12-H···N5 2.08 Å,1.3
3,O1-C2-N3-C4 -1°; C2-N3-C4-N5 1°; N5-C6-O7-C8 0°; C6-O7-C8-N9 -180°; O1-C2-C19-C20 78°; hydrogen bond N12-H···O1 1.96 Å; hydrogen bond N12-H···N5 2.09 Å,4.9
4,O1-C2-N3-C4 -4°; C2-N3-C4-N5 3°; N5-C6-O7-C8 -1°; C6-O7-C8-N9 180°; O1-C2-C19-C20 -26°; hydrogen bond N12-H···O1 1.96 Å; hydrogen bond N12-H···N5 2.08 Å,12.8

O=C(Nc1nc(S)nnc1CCO)[C@H]1CS[C@H]2NCC[C@@H]21

conformer,shape,relative energy (kJ/mol)
1,O1-C2-N3-C4 165°; C2-N3-C4-N5 -14°; N5-C6-S7-H23 -179°; N9-C10-C11-C12 -97°; C10-C11-C12-O13 -67°; hydrogen bond N3-H···O13 1.96 Å,0.0
2,O1-C2-N3-C4 -163°; C2-N3-C4-N5 14°; N5-C6-S7-H23 -180°; N9-C10-C11-C12 96°; C10-C11-C12-O13 67°; hydrogen bond N3-H···O13 1.95 Å,3.8
3,O1-C2-N3-C4 167°; C2-N3-C4-N5 -19°; N5-C6-S7-H23 -3°; N9-C10-C11-C12 -98°; C10-C11-C12-O13 -68°; hydrogen bond N3-H···O13 1.95 Å,7.4
4,O1-C2-N3-C4 -178°; C2-N3-C4-N5 -5°; N5-C6-S7-H23 -1°; N9-C10-C11-C12 4°; C10-C11-C12-O13 -65°; hydrogen bond O13-H···N9 2.17 Å,8.4

O=C(Nc1nc(S)nnc1CCO)[C@H]1CS[C@@H]2NCC[C@H]21

conformer,shape,relative energy (kJ/mol)
1,O1-C2-N3-C4 174°; C2-N3-C4-N5 -13°; N5-C6-S7-H23 179°; N9-C10-C11-C12 -98°; C10-C11-C12-O13 -68°; hydrogen bond N3-H···O13 1.97 Å,0.0
2,O1-C2-N3-C4 175°; C2-N3-C4-N5 -11°; N5-C6-S7-H23 179°; N9-C10-C11-C12 -98°; C10-C11-C12-O13 -69°; hydrogen bond N3-H···O13 1.97 Å,1.5
3,O1-C2-N3-C4 163°; C2-N3-C4-N5 -12°; N5-C6-S7-H23 179°; N9-C10-C11-C12 -96°; C10-C11-C12-O13 -67°; hydrogen bond N3-H···O13 1.96 Å,3.5
4,O1-C2-N3-C4 -19°; C2-N3-C4-N5 -23°; N5-C6-S7-H23 -179°; N9-C10-C11-C12 -96°; C10-C11-C12-O13 -68°; hydrogen bond N3-H···O13 1.94 Å,8.0
5,O1-C2-N3-C4 -16°; C2-N3-C4-N5 -25°; N5-C6-S7-H23 3°; N9-C10-C11-C12 -96°; C10-C11-C12-O13 -69°; hydrogen bond N3-H···O13 1.94 Å,10.4